Electron affinities of radicals (calculated, gas phase, 298.15 K, machine-learned potential, ±0.6 kcal/mol):

| radical | anion | electron affinity (kcal/mol) |
| --- | --- | --- |
| CSc1cccc(C(=O)[N]CC(F)(F)F)c1 | CSc1cccc(C(=O)[N-]CC(F)(F)F)c1 | 81.5 |